# Conformers, calculated (gas phase, atoms numbered as in the SMILES, hydrogens last, from a machine-learned potential, ±0.004 eV)

## NC(=O)c1ccc2c([N+](=O)[O-])c[nH]c2c1

| conformer | shape | energy above the lowest (eV) |
| --- | --- | --- |
| 1 | H16-N1-C2-O3 -9°; N1-C2-C4-C5 18°; C7-C8-N9-O10 180° | 0.000 |
| 2 | H16-N1-C2-O3 -156°; N1-C2-C4-C5 -158°; C7-C8-N9-O10 180° | 0.057 |

## NCc1c[nH]c2cc([N+](=O)[O-])ccc12

| conformer | shape | energy above the lowest (eV) |
| --- | --- | --- |
| 1 | H15-N1-C2-C3 -179°; N1-C2-C3-C4 127°; C7-C8-N9-O10 -1° | 0.000 |
| 2 | H15-N1-C2-C3 -56°; N1-C2-C3-C4 107°; C7-C8-N9-O10 179° | 0.020 |

## NCc1ccc2c(C=O)c[nH]c2c1

| conformer | shape | energy above the lowest (eV) |
| --- | --- | --- |
| 1 | H14-N1-C2-C3 172°; N1-C2-C3-C4 153°; C6-C7-C8-O9 0° | 0.000 |
| 2 | H14-N1-C2-C3 -59°; N1-C2-C3-C4 77°; C6-C7-C8-O9 0° | 0.016 |
| 3 | H14-N1-C2-C3 173°; N1-C2-C3-C4 153°; C6-C7-C8-O9 -180° | 0.066 |
| 4 | H14-N1-C2-C3 -60°; N1-C2-C3-C4 78°; C6-C7-C8-O9 180° | 0.084 |

## NCc1ccc2c(CN)c[nH]c2c1

| conformer | shape | energy above the lowest (eV) |
| --- | --- | --- |
| 1 | H14-N1-C2-C3 175°; N1-C2-C3-C4 151°; C6-C7-C8-N9 70°; C7-C8-N9-H22 56° | 0.000 |
| 2 | H14-N1-C2-C3 -176°; N1-C2-C3-C4 -152°; C6-C7-C8-N9 69°; C7-C8-N9-H22 55° | 0.001 |
| 3 | H14-N1-C2-C3 60°; N1-C2-C3-C4 -74°; C6-C7-C8-N9 70°; C7-C8-N9-H22 -59° | 0.004 |
| 4 | H14-N1-C2-C3 -60°; N1-C2-C3-C4 79°; C6-C7-C8-N9 -55°; C7-C8-N9-H22 -59° | 0.006 |
| 5 | H14-N1-C2-C3 -177°; N1-C2-C3-C4 -151°; C6-C7-C8-N9 57°; C7-C8-N9-H22 58° | 0.009 |

## NCc1ccc2c([N+](=O)[O-])c[nH]c2c1

| conformer | shape | energy above the lowest (eV) |
| --- | --- | --- |
| 1 | H15-N1-C2-C3 -71°; N1-C2-C3-C4 155°; C6-C7-N8-O9 180° | 0.000 |
| 2 | H15-N1-C2-C3 56°; N1-C2-C3-C4 77°; C6-C7-N8-O9 0° | 0.026 |

## Nc1c[nH]c2cc(C(=O)O)ccc12

| conformer | shape | energy above the lowest (eV) |
| --- | --- | --- |
| 1 | H14-N1-C2-C3 137°; C6-C7-C8-O9 0°; C7-C8-O10-H19 180° | 0.000 |
| 2 | H14-N1-C2-C3 -14°; C6-C7-C8-O9 18°; C7-C8-O10-H19 7° | 0.237 |
| 3 | H14-N1-C2-C3 142°; C6-C7-C8-O9 -156°; C7-C8-O10-H19 10° | 0.277 |